Bonds broken and formed, calculated (gas phase, 298.15 K, bond dissociation enthalpies in kJ/mol, machine-learned potential, ±1.9 kJ/mol)

C#CC(C)CCBr + O (water) -> OCBr + C#CC(C)C (isopropylacetylene); broken C-C in C#CC(C)CCBr 384, O-H in O (water) 496; formed C-O in OCBr 397, C-H in C#CC(C)C (isopropylacetylene) 430; ΔH 880 - 827 = 53 kJ/mol